## Calculated enthalpies of isomers (isolated molecules, 298.15 K, machine-learned potential, ±0.8 kJ/mol)

### C5H7NO

isomer: ΔH relative to the lowest isomer listed (kJ/mol)
- C[C@@H]1O[C@H]1CC#N: 0
- C[C@@H]1O[C@@H]1CC#N: 5

### C7H13F

- C[C@@H]1CCC[C@H](F)C1: 0
- C[C@@H]1CCC[C@@H](F)C1: 0

### C9H13NO2

- C=C[C@@H]1CC[C@@H](NC(C)=O)C1=O: 0
- C=C[C@@H]1CC[C@H](NC(C)=O)C1=O: 3